# Proton affinities, computed (gas phase, 298.15 K, ±0.02 eV)

## CN(C)CC(=O)CC(O)CN

ion formed: atom; proton affinity (eV)
C[NH+](C)CC(=O)CC(O)CN: N; 10.263
CN(C)CC(=O)CC(O)C[NH3+]: N; 10.154

## OCC1CCCC(F)N1

OCC1CCCC(F)[NH2+]1: N; 9.577

## COC(=O)CSCNC(C)=O

COC(=O)CSCNC(C)=[OH+]: O; 9.701
COC(=[OH+])CSCNC(C)=O: O; 9.506
COC(=O)C[SH+]CNC(C)=O: S; 8.899

## C=CN(O)c1cccnn1

C=CN(O)c1cccn[nH+]1: N; 9.803
C=CN(O)c1ccc[nH+]n1: N; 9.748
C=C[NH+](O)c1cccnn1: N; 8.812